Reaction enthalpies from bond strengths, calculated (gas phase, 298.15 K, bond dissociation enthalpies in kcal/mol, ±0.6 kcal/mol):

C=CCOCC=CC(=O)OC + hydrogen peroxide (OO) -> C=CCOCO + COC(=O)C=CO: ΔH -67.8 kcal/mol
  broken: C-C in C=CCOCC=CC(=O)OC 99.8, O-O in hydrogen peroxide (OO) 50.1
  formed: C-O in C=CCOCO 97.9, C-O in COC(=O)C=CO 119.8